Torsional profiles (computed, isolated molecules, the rest relaxed at each angle, atoms numbered as in the SMILES, hydrogens last, machine-learned potential, ±0.4 kJ/mol):

CC=C=CO

C3-C4-O5-H11 angle (degrees),torsional energy (kJ/mol)
-120,14
-60,13
0,0
60,13
120,14
180,9

O=C=CC[N+](=O)[O-]

C2-C3-C4-N5 angle (degrees),torsional energy (kJ/mol)
-120,1
-60,2
0,6
60,2
120,1
180,14

O=[N+]([O-])c1ccc(-c2ncccn2)cc1

O1-N2-C4-C5 angle (degrees),torsional energy (kJ/mol)
-120,15
-60,15
0,0
60,15
120,15
180,0

O=[N+]([O-])c1ccc(-c2ccccn2)cc1

C6-C7-C8-C9 angle (degrees),torsional energy (kJ/mol)
-120,8
-60,8
0,1
60,8
120,8
180,1

CC(=O)C(F)F

C1-C2-C4-F5 angle (degrees),torsional energy (kJ/mol)
-120,6
-60,0
0,6
60,0
120,6
180,9